Enthalpies of isomers (computed, isolated molecules, 298.15 K)

C6H8F3NO2 (±0.2 kcal/mol):

isomer	ΔH relative to the lowest isomer listed (kcal/mol)
NCC(=O)/C=C\[C@H](O)C(F)(F)F	0.1
NCC(=O)/C=C/[C@H](O)C(F)(F)F	0.0

C10H11NO (±0.5 kcal/mol):

isomer	ΔH relative to the lowest isomer listed (kcal/mol)
N[C@@H]1C=C[C@@H](c2ccco2)C=C1	12.9
C#CC[C@@H]1C=C[C@H](C(N)=O)C=C1	20.1
COC1=C[C@H]1c1ccc(N)cc1	40.9
COCC1=C[C@H]1c1ccncc1	48.0
CC(=O)[C@@H]1C=C[C@H](CC#N)C=C1	0.0
OCCC1=C[C@H]1c1ccncc1	34.9